Calculated conformers (gas phase, atoms numbered as in the SMILES, hydrogens last, ±0.1 kcal/mol)

COCc1cc(C(C)(C)C)[nH]n1:

| conformer | shape | relative energy (kcal/mol) |
| --- | --- | --- |
| 1 | C1-O2-C3-C4 67°; O2-C3-C4-C5 60°; C5-C6-C7-C8 119° | 0.00 |
| 2 | C1-O2-C3-C4 -66°; O2-C3-C4-C5 -59°; C5-C6-C7-C8 -22° | 0.13 |
| 3 | C1-O2-C3-C4 179°; O2-C3-C4-C5 -57°; C5-C6-C7-C8 -125° | 0.88 |
| 4 | C1-O2-C3-C4 68°; O2-C3-C4-C5 -90°; C5-C6-C7-C8 -123° | 1.56 |
| 5 | C1-O2-C3-C4 68°; O2-C3-C4-C5 -89°; C5-C6-C7-C8 167° | 1.80 |

COCc1cc(C(F)(F)F)[nH]n1:

| conformer | shape | relative energy (kcal/mol) |
| --- | --- | --- |
| 1 | C1-O2-C3-C4 69°; O2-C3-C4-C5 59°; C5-C6-C7-F8 -150° | 0.00 |
| 2 | C1-O2-C3-C4 180°; O2-C3-C4-C5 -1°; C5-C6-C7-F8 -59° | 0.56 |
| 3 | C1-O2-C3-C4 69°; O2-C3-C4-C5 -94°; C5-C6-C7-F8 179° | 1.50 |

COCc1cc(C(F)(F)F)n[nH]1:

| conformer | shape | relative energy (kcal/mol) |
| --- | --- | --- |
| 1 | C1-O2-C3-C4 -180°; O2-C3-C4-C5 -180°; C5-C6-C7-F8 0° | 0.00 |
| 2 | C1-O2-C3-C4 -73°; O2-C3-C4-C5 144°; C5-C6-C7-F8 -122° | 0.07 |
| 3 | C1-O2-C3-C4 176°; O2-C3-C4-C5 166°; C5-C6-C7-F8 -47° | 0.18 |
| 4 | C1-O2-C3-C4 -65°; O2-C3-C4-C5 -64°; C5-C6-C7-F8 8° | 1.73 |
| 5 | C1-O2-C3-C4 180°; O2-C3-C4-C5 -3°; C5-C6-C7-F8 120° | 2.66 |